## Reaction enthalpies from bond strengths, calculated (isolated molecules, 298.15 K, bond dissociation enthalpies in kJ/mol, machine-learned potential, ±1.9 kJ/mol)

O=C(NCO)NCO + [H][H] -> O=CNCO + NCO
Broken: C-N in O=C(NCO)NCO 412, H-H in [H][H] 435
Formed: C-H in O=CNCO 398, N-H in NCO 424
ΔH = 847 - 822 = 25 kJ/mol